## Calculated tautomeric equilibria (isolated molecules, 298.15 K, ±2 kJ/mol)

tautomer A                 tautomer B                 ΔH (A to B) (kJ/mol)  ΔG (A to B) (kJ/mol)
N#Cc1ccc(CCN=O)cc1         N#Cc1ccc(CC=NO)cc1         -64                   -63
N=C(O)C(CC1CC1)N=O         NC(=O)C(CC1CC1)=NO         -136                  -136
NC(=O)C(CC1CC1)N=O         NC(=O)C(CC1CC1)=NO         -81                   -80
N=C(O)C(CC1CC1)=NO         NC(=O)C(CC1CC1)=NO         -50                   -53
N=C(O)C(CCCO)=NO           NC(=O)C(CCCO)=NO           -67                   -65
N=C(O)C(CCCO)N=O           NC(=O)C(CCCO)=NO           -150                  -145
NC(=O)C(CCCO)N=O           NC(=O)C(CCCO)=NO           -85                   -85
NC(O)=C(CCc1ccccc1)N=O     NC(=O)C(CCc1ccccc1)=NO     -95                   -101
NC(=O)C(CCc1ccccc1)N=O     NC(=O)C(CCc1ccccc1)=NO     -78                   -79
N=C(O)C(CCc1ccccc1)N=O     NC(=O)C(CCc1ccccc1)=NO     -135                  -137
N=C(O)C(CCc1ccccc1)=NO     NC(=O)C(CCc1ccccc1)=NO     -61                   -63
NC(O)=CC(=NO)C1CCC1        NC(=O)CC(=NO)C1CCC1        -58                   -58
N=C(O)CC(N=O)C1CCC1        NC(=O)CC(=NO)C1CCC1        -130                  -126
N=C(O)C=C(NO)C1CCC1        NC(=O)CC(=NO)C1CCC1        -99                   -98
NC(O)=CC(N=O)C1CCC1        NC(=O)CC(=NO)C1CCC1        -161                  -159
NC(O)=CC(N=O)c1ccc(Cl)cc1  NC(=O)CC(=NO)c1ccc(Cl)cc1  -169                  -168
N=C(O)C=C(NO)c1ccc(Cl)cc1  NC(=O)CC(=NO)c1ccc(Cl)cc1  -103                  -103
NC(O)=CC(=NO)c1ccc(Cl)cc1  NC(=O)CC(=NO)c1ccc(Cl)cc1  -65                   -64
NC(=O)CC(N=O)c1ccc(Cl)cc1  NC(=O)CC(=NO)c1ccc(Cl)cc1  -86                   -80
N=C(O)CCN=O                NC(=O)CC=NO                -117                  -115
NC(=O)CCN=O                NC(=O)CC=NO                -63                   -61
NC(O)=CCN=O                NC(=O)CC=NO                -151                  -152
NC(O)=CC=NO                NC(=O)CC=NO                -48                   -49
NC(CCc1ccccc1)N=O          NC(CCc1ccccc1)=NO          -106                  -103
N=C(CCc1ccccc1)NO          NC(CCc1ccccc1)=NO          -40                   -40